Bond dissociation enthalpy by substituent (computed, isolated molecules, 298.15 K, machine-learned potential, ±2 kJ/mol)

substituent	molecule	product	bond dissociation enthalpy (kJ/mol)
carbamoyl	CC(C)c1ncc(C(N)=O)cn1	CC(C)c1n[c]c(C(N)=O)cn1 + [H]	433
acetamido	CC(=O)Nc1cnc(C(C)C)nc1	CC(=O)Nc1[c]nc(C(C)C)nc1 + [H]	438
methylthio	CSc1cnc(C(C)C)nc1	CSc1[c]nc(C(C)C)nc1 + [H]	440
ethyl	CCc1cnc(C(C)C)nc1	CCc1[c]nc(C(C)C)nc1 + [H]	441
phenyl	CC(C)c1ncc(-c2ccccc2)cn1	CC(C)c1n[c]c(-c2ccccc2)cn1 + [H]	441
hydroxymethyl	CC(C)c1ncc(CO)cn1	CC(C)c1n[c]c(CO)cn1 + [H]	442
benzyl	CC(C)c1ncc(Cc2ccccc2)cn1	CC(C)c1n[c]c(Cc2ccccc2)cn1 + [H]	442
acetoxy	CC(=O)Oc1cnc(C(C)C)nc1	CC(=O)Oc1[c]nc(C(C)C)nc1 + [H]	446
trifluoromethyl	CC(C)c1ncc(C(F)(F)F)cn1	CC(C)c1n[c]c(C(F)(F)F)cn1 + [H]	446
methoxycarbonyl	COC(=O)c1cnc(C(C)C)nc1	COC(=O)c1[c]nc(C(C)C)nc1 + [H]	448
methylsulfonyl	CC(C)c1ncc(S(C)(=O)=O)cn1	CC(C)c1n[c]c(S(C)(=O)=O)cn1 + [H]	448
nitro	CC(C)c1ncc([N+](=O)[O-])cn1	CC(C)c1n[c]c([N+](=O)[O-])cn1 + [H]	453

substituent	molecule	product	bond dissociation enthalpy (kJ/mol)
methylthio	C=CC(CC)OC(=O)CSC	C=CC(CC)OC(=O)[CH]SC + [H]	375
ethyl	C=CC(CC)OC(=O)CCC	C=CC(CC)OC(=O)[CH]CC + [H]	395
isopropyl	C=CC(CC)OC(=O)CC(C)C	C=CC(CC)OC(=O)[CH]C(C)C + [H]	395
allyl	C=CCCC(=O)OC(C=C)CC	C=CC[CH]C(=O)OC(C=C)CC + [H]	396
cyanomethyl	C=CC(CC)OC(=O)CCC#N	C=CC(CC)OC(=O)[CH]CC#N + [H]	402
H	C=CC(CC)OC(C)=O	[CH2]C(=O)OC(C=C)CC + [H]	412

substituent	molecule	product	bond dissociation enthalpy (kJ/mol)
chloro	O=C(NCC(F)(F)F)c1cccc(Cl)c1	O=[C]NCC(F)(F)F + Clc1c[c]ccc1	426
fluoro	O=C(NCC(F)(F)F)c1cccc(F)c1	O=[C]NCC(F)(F)F + Fc1c[c]ccc1	427
hydroxymethyl	O=C(NCC(F)(F)F)c1cccc(CO)c1	O=[C]NCC(F)(F)F + OCc1c[c]ccc1	428
ethyl	CCc1cccc(C(=O)NCC(F)(F)F)c1	CCc1c[c]ccc1 + O=[C]NCC(F)(F)F	429
carboxy	O=C(O)c1cccc(C(=O)NCC(F)(F)F)c1	O=C(O)c1c[c]ccc1 + O=[C]NCC(F)(F)F	429
methylthio	CSc1cccc(C(=O)NCC(F)(F)F)c1	CSc1c[c]ccc1 + O=[C]NCC(F)(F)F	429
tert-butyl	CC(C)(C)c1cccc(C(=O)NCC(F)(F)F)c1	CC(C)(C)c1c[c]ccc1 + O=[C]NCC(F)(F)F	429
methoxycarbonyl	COC(=O)c1cccc(C(=O)NCC(F)(F)F)c1	COC(=O)c1c[c]ccc1 + O=[C]NCC(F)(F)F	430
carbamoyl	NC(=O)c1cccc(C(=O)NCC(F)(F)F)c1	NC(=O)c1c[c]ccc1 + O=[C]NCC(F)(F)F	430
hydroxy	O=C(NCC(F)(F)F)c1cccc(O)c1	O=[C]NCC(F)(F)F + Oc1c[c]ccc1	430
amino	Nc1cccc(C(=O)NCC(F)(F)F)c1	Nc1c[c]ccc1 + O=[C]NCC(F)(F)F	431
dimethylamino	CN(C)c1cccc(C(=O)NCC(F)(F)F)c1	CN(C)c1c[c]ccc1 + O=[C]NCC(F)(F)F	431